Computed reaction thermochemistry (gas phase, 298.15 K, ±2 to 4 kJ/mol)

reaction: ΔH (kJ/mol), ΔG (kJ/mol), log10 K
hydrogen cyanide (C#N) + CCOC[N+](=O)[O-] ⇌ N#CCOC[N+](=O)[O-] + methane (C): -10, -8, 1.3
NC(=O)COC[N+](=O)[O-] ⇌ N#CCOC[N+](=O)[O-] + water (O): 93, 46, -8.0
N#CCOC(Cl)[N+](=O)[O-] + hydrogen chloride (Cl) ⇌ N#CCOC[N+](=O)[O-] + chlorine (ClCl): 101, 98, -17.1
N#CCOCN + 2 water (O) ⇌ N#CCOC[N+](=O)[O-] + 3 hydrogen ([H][H]): 461, 448, -78.5
acetonitrile (CC#N) + COC[N+](=O)[O-] ⇌ N#CCOC[N+](=O)[O-] + methane (C): 0, 6, -1.1
N#CC(Cl)OC[N+](=O)[O-] + hydrogen chloride (Cl) ⇌ N#CCOC[N+](=O)[O-] + chlorine (ClCl): 103, 100, -17.5
N#Cc1ccc(COCc2ccncc2)c(Cl)c1 + hydrogen chloride (Cl) ⇌ N#Cc1ccc(COCc2ccncc2)cc1 + chlorine (ClCl): 117, 116, -20.3
N#Cc1ccc(COC(Cl)c2ccncc2)cc1 + hydrogen chloride (Cl) ⇌ N#Cc1ccc(COCc2ccncc2)cc1 + chlorine (ClCl): 135, 132, -23.1
N#Cc1ccc(COCc2ccncc2)cc1[N+](=O)[O-] + water (O) ⇌ N#Cc1ccc(COCc2ccncc2)cc1 + nitric acid (O[N+](=O)[O-]): 98, 90, -15.8
COCc1ccncc1 + Cc1ccc(C#N)cc1 ⇌ N#Cc1ccc(COCc2ccncc2)cc1 + methane (C): -18, -1, 0.1
N#Cc1ccc(C(Cl)OCc2ccncc2)cc1 + hydrogen chloride (Cl) ⇌ N#Cc1ccc(COCc2ccncc2)cc1 + chlorine (ClCl): 136, 134, -23.4
N#Cc1ccc(COCc2ccncc2Cl)cc1 + hydrogen chloride (Cl) ⇌ N#Cc1ccc(COCc2ccncc2)cc1 + chlorine (ClCl): 122, 118, -20.7
COCc1ccc(C#N)cc1 + Cc1ccncc1 ⇌ N#Cc1ccc(COCc2ccncc2)cc1 + methane (C): -17, 0, -0.0
N#Cc1ccc(COCc2ccncc2[N+](=O)[O-])cc1 + water (O) ⇌ N#Cc1ccc(COCc2ccncc2)cc1 + nitric acid (O[N+](=O)[O-]): 113, 104, -18.2
NC(=O)COC(Cl)C(=O)O + hydrogen chloride (Cl) ⇌ NC(=O)COCC(=O)O + chlorine (ClCl): 113, 109, -19.1
ammonia (N) + O=C(O)COCC(=O)O ⇌ NC(=O)COCC(=O)O + water (O): -14, -16, 2.7
CNC(=O)COCC(N)=O + water (O) ⇌ NC(=O)COCC(=O)O + methylamine (CN): 36, 35, -6.1
COC(=O)COCC(N)=O + water (O) ⇌ NC(=O)COCC(=O)O + methanol (CO): 22, 17, -3.0
acetamide (CC(N)=O) + COCC(=O)O ⇌ NC(=O)COCC(=O)O + methane (C): -23, -6, 1.0
NC(=O)C(Cl)OCC(=O)O + hydrogen chloride (Cl) ⇌ NC(=O)COCC(=O)O + chlorine (ClCl): 123, 121, -21.2
CCOCC(N)=O + formic acid (O=CO) ⇌ NC(=O)COCC(=O)O + methane (C): -23, -11, 2.0
COCC(N)=O + carbon dioxide (O=C=O) ⇌ NC(=O)COCC(=O)O: 32, 80, -14.0
ammonia (N) + O=C(O)COCC(F)(F)F ⇌ NC(=O)COCC(F)(F)F + water (O): -14, -17, 2.9
CC(F)(F)F + COCC(N)=O ⇌ NC(=O)COCC(F)(F)F + methane (C): 3, 10, -1.7
NC(=O)COC(Cl)C(F)(F)F + hydrogen chloride (Cl) ⇌ NC(=O)COCC(F)(F)F + chlorine (ClCl): 118, 114, -20.0
CCOCC(N)=O + fluoroform (FC(F)F) ⇌ NC(=O)COCC(F)(F)F + methane (C): -18, -10, 1.8
NC(=O)C(Cl)OCC(F)(F)F + hydrogen chloride (Cl) ⇌ NC(=O)COCC(F)(F)F + chlorine (ClCl): 122, 118, -20.7
CN=CCOCC(N)=O + water (O) ⇌ NC(=O)COCC=O + methylamine (CN): 24, 22, -3.8
NC(=O)COCC(O)O ⇌ NC(=O)COCC=O + water (O): 47, -2, 0.4
NC(=O)COCC=NO + water (O) ⇌ NC(=O)COCC=O + hydroxylamine (NO): 58, 54, -9.5
COC(O)COCC(N)=O ⇌ NC(=O)COCC=O + methanol (CO): 67, 13, -2.2
NC(=O)C(Cl)OCC=O + hydrogen chloride (Cl) ⇌ NC(=O)COCC=O + chlorine (ClCl): 122, 121, -21.2
N#CC(O)COCC(N)=O ⇌ NC(=O)COCC=O + hydrogen cyanide (C#N): 70, 23, -4.1
NC(=O)COCCO ⇌ NC(=O)COCC=O + hydrogen ([H][H]): 86, 49, -8.7
NC(=O)COCC(=O)O + water (O) ⇌ NC(=O)COCC=O + hydrogen peroxide (OO): 370, 364, -63.8
NC(=O)COCC(Cl)c1ccccc1 + hydrogen chloride (Cl) ⇌ NC(=O)COCCc1ccccc1 + chlorine (ClCl): 119, 116, -20.3
NC(=O)COCCc1cccc(Cl)c1 + hydrogen chloride (Cl) ⇌ NC(=O)COCCc1ccccc1 + chlorine (ClCl): 122, 119, -20.9
NC(=O)C(Cl)OCCc1ccccc1 + hydrogen chloride (Cl) ⇌ NC(=O)COCCc1ccccc1 + chlorine (ClCl): 118, 117, -20.4
ethylbenzene (CCc1ccccc1) + COCC(N)=O ⇌ NC(=O)COCCc1ccccc1 + methane (C): -32, -16, 2.8
NC(=O)COCCc1ccc([N+](=O)[O-])cc1 + water (O) ⇌ NC(=O)COCCc1ccccc1 + nitric acid (O[N+](=O)[O-]): 126, 119, -20.9
ammonia (N) + O=C(O)COCCc1ccccc1 ⇌ NC(=O)COCCc1ccccc1 + water (O): -20, -20, 3.6
NC(=O)COCCc1cccc([N+](=O)[O-])c1 + water (O) ⇌ NC(=O)COCCc1ccccc1 + nitric acid (O[N+](=O)[O-]): 121, 116, -20.3
CCOCC(N)=O + toluene (Cc1ccccc1) ⇌ NC(=O)COCCc1ccccc1 + methane (C): -18, -1, 0.1
acetamide (CC(N)=O) + COCS ⇌ NC(=O)COCS + methane (C): -21, -7, 1.3
NC(=O)COC(S)Cl + hydrogen chloride (Cl) ⇌ NC(=O)COCS + chlorine (ClCl): 120, 117, -20.4
ammonia (N) + O=C(O)COCS ⇌ NC(=O)COCS + water (O): -13, -15, 2.6
CCOCS + formamide (NC=O) ⇌ NC(=O)COCS + methane (C): -32, -22, 3.9
NC(=O)C(Cl)OCS + hydrogen chloride (Cl) ⇌ NC(=O)COCS + chlorine (ClCl): 124, 121, -21.1
ammonia (N) + O=C(O)COC[N+](=O)[O-] ⇌ NC(=O)COC[N+](=O)[O-] + water (O): -11, -12, 2.2
CCOC[N+](=O)[O-] + formamide (NC=O) ⇌ NC(=O)COC[N+](=O)[O-] + methane (C): -27, -16, 2.8
NC(=O)COC(Cl)[N+](=O)[O-] + hydrogen chloride (Cl) ⇌ NC(=O)COC[N+](=O)[O-] + chlorine (ClCl): 105, 101, -17.7
NCOCC(N)=O + 2 water (O) ⇌ NC(=O)COC[N+](=O)[O-] + 3 hydrogen ([H][H]): 458, 446, -78.2
NC(=O)C(Cl)OC[N+](=O)[O-] + hydrogen chloride (Cl) ⇌ NC(=O)COC[N+](=O)[O-] + chlorine (ClCl): 117, 114, -19.9
acetamide (CC(N)=O) + COC[N+](=O)[O-] ⇌ NC(=O)COC[N+](=O)[O-] + methane (C): -26, -11, 1.9
COC(=O)COCCN + water (O) ⇌ NCCOCC(=O)O + methanol (CO): 13, 12, -2.2
NCCOC(Cl)C(=O)O + hydrogen chloride (Cl) ⇌ NCCOCC(=O)O + chlorine (ClCl): 112, 108, -18.9
NCC(Cl)OCC(=O)O + hydrogen chloride (Cl) ⇌ NCCOCC(=O)O + chlorine (ClCl): 140, 140, -24.5
CCOCCN + formic acid (O=CO) ⇌ NCCOCC(=O)O + methane (C): -33, -20, 3.5
CCOCC(=O)O + methylamine (CN) ⇌ NCCOCC(=O)O + methane (C): -29, -15, 2.6
CNC(=O)COCCN + water (O) ⇌ NCCOCC(=O)O + methylamine (CN): 31, 34, -6.0
COCCN + carbon dioxide (O=C=O) ⇌ NCCOCC(=O)O: 23, 71, -12.5
CC(F)(F)F + COCCN ⇌ NCCOCC(F)(F)F + methane (C): -1, 5, -0.8
CCOCC(F)(F)F + methylamine (CN) ⇌ NCCOCC(F)(F)F + methane (C): -21, -11, 2.0
NCCOC(Cl)C(F)(F)F + hydrogen chloride (Cl) ⇌ NCCOCC(F)(F)F + chlorine (ClCl): 121, 117, -20.5
NCC(Cl)OCC(F)(F)F + hydrogen chloride (Cl) ⇌ NCCOCC(F)(F)F + chlorine (ClCl): 141, 138, -24.1
NC(Cl)COCCO + hydrogen chloride (Cl) ⇌ NCCOCCO + chlorine (ClCl): 143, 145, -25.5
NCCOCC(O)Cl + hydrogen chloride (Cl) ⇌ NCCOCCO + chlorine (ClCl): 139, 137, -23.9
C=COCCN + water (O) ⇌ NCCOCCO: -22, 28, -4.8
CCOCCN + methanol (CO) ⇌ NCCOCCO + methane (C): -25, -11, 1.9
ethylamine (CCN) + COCCO ⇌ NCCOCCO + methane (C): -24, -11, 1.9
NCCOCC=O + hydrogen ([H][H]) ⇌ NCCOCCO: -84, -40, 6.9
NC(Cl)COCCc1ccccc1 + hydrogen chloride (Cl) ⇌ NCCOCCc1ccccc1 + chlorine (ClCl): 146, 142, -24.9
CCOCCN + toluene (Cc1ccccc1) ⇌ NCCOCCc1ccccc1 + methane (C): -12, 2, -0.4
NCCOCCc1ccc(Cl)cc1 + hydrogen chloride (Cl) ⇌ NCCOCCc1ccccc1 + chlorine (ClCl): 124, 122, -21.3
NCCOCCc1ccc([N+](=O)[O-])cc1 + water (O) ⇌ NCCOCCc1ccccc1 + nitric acid (O[N+](=O)[O-]): 129, 122, -21.3
NCC(Cl)OCCc1ccccc1 + hydrogen chloride (Cl) ⇌ NCCOCCc1ccccc1 + chlorine (ClCl): 146, 145, -25.3
NCCOCCc1ccccc1Cl + hydrogen chloride (Cl) ⇌ NCCOCCc1ccccc1 + chlorine (ClCl): 127, 123, -21.6
ethylamine (CCN) + COCCc1ccccc1 ⇌ NCCOCCc1ccccc1 + methane (C): -28, -15, 2.7
NCCOCCc1cccc([N+](=O)[O-])c1 + water (O) ⇌ NCCOCCc1ccccc1 + nitric acid (O[N+](=O)[O-]): 129, 123, -21.6